# Enthalpies of isomers, computed (gas phase, 298.15 K)

## C5H11NO5S (±0.02 eV)

isomer: ΔH relative to the lowest isomer listed (eV)
- NC(=O)CCCCOS(=O)(=O)O: 0.000
- CC(=O)O[C@](N)(O)CS(C)(=O)=O: 0.323
- CO[C@](O)(CS(C)(=O)=O)C(N)=O: 0.721
- NC[C@H]1CO[C@@H](OS(=O)(=O)O)C1: 1.027
- COC(=O)CNS(=O)(=O)CCO: 1.148
- COC(=O)CS(=O)(=O)NCCO: 1.200
- CS(=O)(=O)[C@H](O)C(=O)OCCN: 1.245
- CS(=O)(=O)COC(=O)[C@H](N)CO: 1.256
- COCNC(=O)OCS(C)(=O)=O: 1.310
- COCS(=O)(=O)NCOC(C)=O: 1.407
- COCNS(=O)(=O)CC(=O)OC: 1.568
- COCS(=O)(=O)NCC(=O)OC: 1.669

## C10H13Cl (±0.009 eV)

- CC#C[C@H]1C=CCC[C@@H]1CCl: 0.000
- CC#C[C@H]1C=CCC[C@H]1CCl: 0.008

## C6H8O2 (±0.008 eV)

- C#CC[C@H]1O[C@@H]1CO: 0.000
- C#CC[C@H]1O[C@H]1CO: 0.070

## C9H7N3OS (±0.03 eV)

- O=C(Nc1ncsn1)c1ccccc1: 0.000
- N#CCCOc1ccc2scnc2n1: 0.526
- O=C(Cc1cnsc1)c1cncnc1: 0.987
- c1cc2c3c(nnc2cn1)CSCO3: 1.706

## C11H24NO2P (±0.011 eV)

- CC[C@](CO)(N1CCC[C@@H]1OC)P(C)C: 0.000
- CC[C@](CO)(N1CCC[C@H]1OC)P(C)C: 0.031

## C11H9ClN2O (±0.011 eV)

- N#CC/C=N/C(=O)Cc1ccc(Cl)cc1: 0.000
- N#CC/C=N\C(=O)Cc1ccc(Cl)cc1: 0.015